Tautomeric equilibria, calculated (gas phase, 298.15 K, ±1.5 to 3 kJ/mol):

tautomer A	tautomer B	ΔH (A to B) (kJ/mol)	ΔG (A to B) (kJ/mol)
O=C1C=CCC=C1S	Oc1ccccc1S	-67.6	-66.2
OC1=CCC=CC1=S	Oc1ccccc1S	-78.7	-79.6
O=C1CC=CC=C1S	Oc1ccccc1S	-72.2	-68.9
O=C1C=CCCC1=S	Oc1ccccc1S	-114.8	-113.0
C=C(O)N(C)Cc1ccc(N)cc1	CC(=O)N(C)Cc1ccc(N)cc1	-101.4	-105.0
CC1=C(Cl)OC(=NO)C1N(OCO)C(O)=C(F)F	Cc1c(Cl)oc(NO)c1N(OCO)C(=O)C(F)F	-123.4	-120.4
CC1=C(Cl)OC(N=O)C1N(OCO)C(=O)C(F)F	Cc1c(Cl)oc(NO)c1N(OCO)C(=O)C(F)F	-76.1	-72.4
CC1=C(Cl)OC(=NO)C1N(OCO)C(=O)C(F)F	Cc1c(Cl)oc(NO)c1N(OCO)C(=O)C(F)F	5.9	7.2
CC1=C(Cl)OC(N=O)C1N(OCO)C(O)=C(F)F	Cc1c(Cl)oc(NO)c1N(OCO)C(=O)C(F)F	-181.9	-178.9